Electron affinities of radicals, computed (gas phase, 298.15 K, ±0.5 kcal/mol):

radical	anion	electron affinity (kcal/mol)
[O]Cn1ccnc1F	[O-]Cn1ccnc1F	70.6
[O]C(=NO)C1CNCO1	[O-]C(=NO)C1CNCO1	62.8
[O]N=CC1C2CCCC12	[O-]N=CC1C2CCCC12	33.0